# Computed isomers (gas phase, 298.15 K)

## C9H6F3N5OS (±0.3 kcal/mol)

isomer: enthalpy above the lowest of these (kcal/mol)
- FC(F)(F)O[C@]1(/N=C/c2ncc3scnc3n2)CN1: 0.0
- FC(F)(F)O[C@]1(/N=C\c2ncc3scnc3n2)CN1: 5.4

## C16H25ClN4OS (±0.3 kcal/mol)

- CC(C)C[C@](CCl)(CN(C)c1ccsc1)[C@H](CO)c1cnn[nH]1: 0.0
- CC(C)C[C@](CCl)(CN(C)c1ccsc1)[C@@H](CO)c1cnn[nH]1: 1.0

## C11H10BrFO (±0.6 kcal/mol)

- O=C1[C@@H](Br)CC[C@H]1c1ccc(F)cc1: 0.0
- C=CO[C@H](Br)/C=C/c1ccc(F)cc1: 33.3
- C=C(Br)CO/C=C\c1ccc(F)cc1: 35.6
- C=C(CO/C=C\Br)c1ccc(F)cc1: 39.1

## C4H7NOS2 (±0.4 kcal/mol)

- O=C1C[C@H](S)CN1S: 0.0
- NC(=O)S[C@H]1C[C@@H]1S: 4.0
- N#CCSSCCO: 6.8

## C7H11ClO2 (±0.2 kcal/mol)

- CC(=O)O[C@H]1CC[C@H](Cl)C1: 0.0
- CC(=O)O[C@H]1CC[C@@H](Cl)C1: 0.7

## C15H13FO (±0.3 kcal/mol)

- Fc1ccc([C@H]2O[C@H]2Cc2ccccc2)cc1: 0.0
- Fc1ccc([C@H]2O[C@@H]2Cc2ccccc2)cc1: 0.2

## C7H16N2OS (±0.2 kcal/mol)

- CN(C)/C=C/N(C)C[S@](C)=O: 0.0
- CN(C)/C=C\N(C)C[S@](C)=O: 0.9

## C9H9F3O2 (±0.2 kcal/mol)

- CC(=O)/C=C/C=C/C=C\OC(F)(F)F: 0.0
- CC(=O)/C=C/C=C/C=C/OC(F)(F)F: 0.4
- CC(=O)/C=C/C=C\C=C/OC(F)(F)F: 1.5
- CC(=O)/C=C/C=C\C=C\OC(F)(F)F: 1.9